Calculated vibrations (isolated molecules, harmonic)

CC(=O)/C=C/C=C/C=C/CC(=O)O, C10H12O3:

Vibrational wavenumbers, cm⁻¹: 27, 30, 40, 64, 74, 133, 144, 149, 179, 218, 252, 281, 311, 376, 420, 442, 521, 532, 572, 575, 595, 641, 665, 793, 830, 848, 896, 902, 951, 956, 994, 1010, 1030, 1048, 1104, 1150, 1167, 1179, 1204, 1239, 1280, 1285, 1306, 1322, 1326, 1332, 1367, 1398, 1422, 1457, 1480, 1489, 1634, 1674, 1702, 1726, 1821, 3033, 3048, 3105, 3119, 3141, 3148, 3153, 3162, 3166, 3171, 3174, 3769
Zero-point energy: 525 kJ/mol
Entropy at 298.15 K (vibrations below 60 cm^-1 counted as 60): 506.7 J/(mol K)
Rotational constants (GHz): 3.568, 0.166, 0.162

CC(=O)/C=C/C=C/C=C\CC(=O)O, C10H12O3:

Vibrational wavenumbers, cm⁻¹: 23, 37, 41, 66, 71, 126, 145, 159, 177, 236, 243, 284, 362, 400, 426, 472, 533, 569, 574, 579, 616, 642, 730, 772, 830, 843, 903, 909, 953, 963, 993, 998, 1013, 1030, 1048, 1124, 1163, 1186, 1222, 1253, 1267, 1281, 1309, 1321, 1327, 1344, 1386, 1398, 1437, 1479, 1489, 1492, 1622, 1671, 1679, 1726, 1814, 3048, 3086, 3119, 3144, 3151, 3158, 3163, 3166, 3169, 3175, 3194, 3770
Zero-point energy: 527 kJ/mol
Entropy at 298.15 K (vibrations below 60 cm^-1 counted as 60): 503.6 J/(mol K)
Rotational constants (GHz): 1.831, 0.242, 0.221

O=C(/C=C/c1cccs1)CC(F)F, C9H8F2OS:

Vibrational wavenumbers, cm⁻¹: 23, 30, 60, 85, 94, 136, 148, 231, 254, 309, 364, 427, 486, 512, 549, 571, 592, 604, 685, 719, 741, 778, 824, 859, 874, 911, 923, 946, 1004, 1046, 1067, 1083, 1101, 1144, 1159, 1224, 1240, 1260, 1300, 1321, 1349, 1396, 1406, 1439, 1464, 1468, 1559, 1654, 1746, 3056, 3109, 3142, 3163, 3169, 3214, 3230, 3255
Zero-point energy: 398 kJ/mol
Entropy at 298.15 K (vibrations below 60 cm^-1 counted as 60): 474.2 J/(mol K)
Rotational constants (GHz): 2.385, 0.226, 0.213

O=C(/C=C\c1cccs1)CC(F)F, C9H8F2OS:

Vibrational wavenumbers, cm⁻¹: 17, 26, 56, 85, 91, 182, 184, 211, 249, 364, 373, 448, 480, 543, 555, 562, 576, 629, 702, 727, 758, 769, 815, 878, 880, 909, 945, 949, 1005, 1038, 1065, 1084, 1095, 1133, 1150, 1165, 1240, 1251, 1313, 1332, 1400, 1403, 1438, 1442, 1464, 1492, 1554, 1624, 1736, 3058, 3114, 3134, 3142, 3174, 3223, 3254, 3271
Zero-point energy: 399 kJ/mol
Entropy at 298.15 K (vibrations below 60 cm^-1 counted as 60): 468.5 J/(mol K)
Rotational constants (GHz): 2.296, 0.253, 0.236

CSC[C@H](C#N)CC#N, C6H8N2S:

Vibrational wavenumbers, cm⁻¹: 42, 64, 110, 124, 152, 178, 206, 245, 327, 367, 373, 511, 539, 600, 692, 744, 824, 873, 942, 969, 983, 998, 1058, 1094, 1198, 1246, 1287, 1314, 1346, 1369, 1389, 1463, 1477, 1478, 1497, 2295, 2301, 3052, 3054, 3065, 3074, 3121, 3127, 3144, 3166
Zero-point energy: 344 kJ/mol
Entropy at 298.15 K (vibrations below 60 cm^-1 counted as 60): 424.0 J/(mol K)
Rotational constants (GHz): 1.864, 1.013, 0.724